Conformers (calculated, isolated molecules, atoms numbered as in the SMILES, hydrogens last, from a machine-learned potential, ±0.004 eV)

C#C[C@@]1(Cl)C[C@@H](/C=N/O)[C@H]1C(=O)OC

conformer  shape                                                                             relative energy (eV)
1          C5-C6-C7-N8 -131°; C7-N8-O9-H20 -179°; C6-C10-C11-O12 28°; C10-C11-O13-C14 -177°  0.000
2          C5-C6-C7-N8 -15°; C7-N8-O9-H20 -179°; C6-C10-C11-O12 -21°; C10-C11-O13-C14 -179°  0.042
3          C5-C6-C7-N8 130°; C7-N8-O9-H20 179°; C6-C10-C11-O12 47°; C10-C11-O13-C14 179°     0.063
4          C5-C6-C7-N8 -14°; C7-N8-O9-H20 180°; C6-C10-C11-O12 -138°; C10-C11-O13-C14 178°   0.076

C#C[C@@]1(Cl)C[C@H](/C=N/O)[C@@H]1C(=O)OC

conformer  shape                                                                            relative energy (eV)
1          C5-C6-C7-N8 132°; C7-N8-O9-H20 -180°; C6-C10-C11-O12 -24°; C10-C11-O13-C14 176°  0.000
2          C5-C6-C7-N8 133°; C7-N8-O9-H20 180°; C6-C10-C11-O12 147°; C10-C11-O13-C14 -175°  0.067
3          C5-C6-C7-N8 18°; C7-N8-O9-H20 178°; C6-C10-C11-O12 16°; C10-C11-O13-C14 178°     0.087
4          C5-C6-C7-N8 15°; C7-N8-O9-H20 180°; C6-C10-C11-O12 144°; C10-C11-O13-C14 -177°   0.092

CN[C@@H]1C[C@@](CC2CCCC2)(CN(C)C)[C@@H](Br)C[C@H]1/C=N\O

conformer  shape                                                                                                                                                                                                                                      relative energy (eV)
1          C1-N2-C3-C4 -67°; C4-C5-C6-C7 -68°; C5-C6-C7-C8 -94°; C4-C5-C12-N13 56°; C5-C12-N13-C14 -111°; N2 on C3 equatorial; C6 on C5 equatorial; C12 on C5 axial; Br17 on C16 equatorial; C20 on C19 equatorial                                    0.000
2          C1-N2-C3-C4 -129°; C4-C5-C6-C7 62°; C5-C6-C7-C8 -156°; C4-C5-C12-N13 59°; C5-C12-N13-C14 -114°; N2 on C3 equatorial; C6 on C5 equatorial; C12 on C5 axial; Br17 on C16 equatorial; C20 on C19 equatorial; hydrogen bond O22-H···N2 1.84 Å  0.099
3          C1-N2-C3-C4 -136°; C4-C5-C6-C7 44°; C5-C6-C7-C8 -87°; C4-C5-C12-N13 -59°; C5-C12-N13-C14 -108°; N2 on C3 equatorial; C6 on C5 equatorial; C12 on C5 axial; Br17 on C16 equatorial; C20 on C19 equatorial                                   0.110
4          C1-N2-C3-C4 -77°; C4-C5-C6-C7 59°; C5-C6-C7-C8 -158°; C4-C5-C12-N13 58°; C5-C12-N13-C14 -112°; N2 on C3 equatorial; C6 on C5 equatorial; C12 on C5 axial; Br17 on C16 equatorial; C20 on C19 equatorial                                    0.150

CN[C@@H]1C[C@@](CC2CCCC2)(CN(C)C)[C@H](Br)C[C@@H]1/C=N/O

conformer  shape                                                                                                                                                                                             relative energy (eV)
1          C1-N2-C3-C4 -170°; C4-C5-C6-C7 171°; C5-C6-C7-C8 -178°; C4-C5-C12-N13 175°; C5-C12-N13-C14 -100°; N2 on C3 equatorial; C6 on C5 equatorial; C12 on C5 axial; Br17 on C16 axial; C20 on C19 axial  0.000
2          C1-N2-C3-C4 -171°; C4-C5-C6-C7 76°; C5-C6-C7-C8 177°; C4-C5-C12-N13 68°; C5-C12-N13-C14 -126°; N2 on C3 equatorial; C6 on C5 equatorial; C12 on C5 axial; Br17 on C16 axial; C20 on C19 axial     0.042
3          C1-N2-C3-C4 -66°; C4-C5-C6-C7 -166°; C5-C6-C7-C8 -76°; C4-C5-C12-N13 77°; C5-C12-N13-C14 101°; N2 on C3 equatorial; C6 on C5 equatorial; C12 on C5 axial; Br17 on C16 axial; C20 on C19 axial     0.083
4          C1-N2-C3-C4 -65°; C4-C5-C6-C7 75°; C5-C6-C7-C8 179°; C4-C5-C12-N13 -56°; C5-C12-N13-C14 -143°; N2 on C3 equatorial; C6 on C5 equatorial; C12 on C5 axial; Br17 on C16 axial; C20 on C19 axial     0.087
5          C1-N2-C3-C4 -172°; C4-C5-C6-C7 -171°; C5-C6-C7-C8 151°; C4-C5-C12-N13 -46°; C5-C12-N13-C14 85°; N2 on C3 equatorial; C6 on C5 equatorial; C12 on C5 axial; Br17 on C16 axial; C20 on C19 axial    0.115

N#Cc1ccc(/C(O)=C/C(=O)CC(F)(F)F)cc1

conformer  shape                                                                                                                                 relative energy (eV)
1          C5-C6-C7-O8 161°; C6-C7-O8-H21 179°; C7-C9-C10-O11 1°; C9-C10-C12-C13 68°; C10-C12-C13-F14 53°; hydrogen bond O8-H···O11 1.64 Å       0.000
2          C5-C6-C7-O8 18°; C6-C7-O8-H21 -179°; C7-C9-C10-O11 -2°; C9-C10-C12-C13 -62°; C10-C12-C13-F14 -50°; hydrogen bond O8-H···O11 1.64 Å    0.001
3          C5-C6-C7-O8 -162°; C6-C7-O8-H21 -179°; C7-C9-C10-O11 -1°; C9-C10-C12-C13 -12°; C10-C12-C13-F14 65°; hydrogen bond O8-H···O11 1.62 Å   0.017
4          C5-C6-C7-O8 -162°; C6-C7-O8-H21 -179°; C7-C9-C10-O11 0°; C9-C10-C12-C13 -172°; C10-C12-C13-F14 -64°; hydrogen bond O8-H···O11 1.65 Å  0.051
5          C5-C6-C7-O8 18°; C6-C7-O8-H21 -180°; C7-C9-C10-O11 0°; C9-C10-C12-C13 -152°; C10-C12-C13-F14 -69°; hydrogen bond O8-H···O11 1.63 Å    0.059

N#Cc1ccc(/C(O)=C\C(=O)CC(F)(F)F)cc1

conformer  shape                                                                                                 relative energy (eV)
1          C5-C6-C7-O8 43°; C6-C7-O8-H21 -176°; C7-C9-C10-O11 7°; C9-C10-C12-C13 69°; C10-C12-C13-F14 171°       0.000
2          C5-C6-C7-O8 52°; C6-C7-O8-H21 10°; C7-C9-C10-O11 9°; C9-C10-C12-C13 72°; C10-C12-C13-F14 172°         0.000
3          C5-C6-C7-O8 51°; C6-C7-O8-H21 10°; C7-C9-C10-O11 5°; C9-C10-C12-C13 73°; C10-C12-C13-F14 -68°         0.001
4          C5-C6-C7-O8 -127°; C6-C7-O8-H21 -175°; C7-C9-C10-O11 -155°; C9-C10-C12-C13 69°; C10-C12-C13-F14 170°  0.065